## Conformers (computed, gas phase, atoms numbered as in the SMILES, hydrogens last, ±0.1 kcal/mol)

### COCC(=O)C(=O)CB(O)O

conformer: shape, energy above the lowest (kcal/mol)
1: C1-O2-C3-C4 180°; O2-C3-C4-O5 3°; C3-C4-C6-O7 -14°; C4-C6-C8-B9 74°; C6-C8-B9-O10 121°; hydrogen bond O11-H···O5 1.92 Å, 0.00
2: C1-O2-C3-C4 -178°; O2-C3-C4-O5 2°; C3-C4-C6-O7 -10°; C4-C6-C8-B9 76°; C6-C8-B9-O10 114°; hydrogen bond O11-H···O5 1.97 Å, 2.49
3: C1-O2-C3-C4 180°; O2-C3-C4-O5 0°; C3-C4-C6-O7 -2°; C4-C6-C8-B9 128°; C6-C8-B9-O10 -150°; hydrogen bond O11-H···O7 2.04 Å, 3.22
4: C1-O2-C3-C4 -179°; O2-C3-C4-O5 2°; C3-C4-C6-O7 -4°; C4-C6-C8-B9 58°; C6-C8-B9-O10 -150°, 4.87

### COCC(=O)C(=O)COc1ccccc1

1: C1-O2-C3-C4 -73°; O2-C3-C4-O5 -2°; C3-C4-C6-O7 47°; C4-C6-C8-O9 34°; C6-C8-O9-C10 56°, 0.00
2: C1-O2-C3-C4 77°; O2-C3-C4-O5 -4°; C3-C4-C6-O7 2°; C4-C6-C8-O9 180°; C6-C8-O9-C10 -78°, 0.30
3: C1-O2-C3-C4 77°; O2-C3-C4-O5 -3°; C3-C4-C6-O7 4°; C4-C6-C8-O9 180°; C6-C8-O9-C10 -178°, 0.43
4: C1-O2-C3-C4 168°; O2-C3-C4-O5 131°; C3-C4-C6-O7 -50°; C4-C6-C8-O9 180°; C6-C8-O9-C10 76°, 0.86
5: C1-O2-C3-C4 179°; O2-C3-C4-O5 0°; C3-C4-C6-O7 -1°; C4-C6-C8-O9 -180°; C6-C8-O9-C10 -76°, 0.98

### COCC(=O)C(=O)CS

1: C1-O2-C3-C4 -77°; O2-C3-C4-O5 1°; C3-C4-C6-O7 8°; C4-C6-C8-S9 73°; C6-C8-S9-H17 -79°, 0.00
2: C1-O2-C3-C4 -180°; O2-C3-C4-O5 1°; C3-C4-C6-O7 -8°; C4-C6-C8-S9 -73°; C6-C8-S9-H17 77°, 0.70
3: C1-O2-C3-C4 -77°; O2-C3-C4-O5 3°; C3-C4-C6-O7 0°; C4-C6-C8-S9 166°; C6-C8-S9-H17 30°, 0.93
4: C1-O2-C3-C4 74°; O2-C3-C4-O5 -119°; C3-C4-C6-O7 26°; C4-C6-C8-S9 64°; C6-C8-S9-H17 -82°, 1.52
5: C1-O2-C3-C4 180°; O2-C3-C4-O5 0°; C3-C4-C6-O7 1°; C4-C6-C8-S9 167°; C6-C8-S9-H17 30°, 1.68

### COCC(=O)C(=O)CS(C)(=O)=O

1: C1-O2-C3-C4 -75°; O2-C3-C4-O5 -1°; C3-C4-C6-O7 28°; C4-C6-C8-S9 88°; C6-C8-S9-C10 76°, 0.00
2: C1-O2-C3-C4 -76°; O2-C3-C4-O5 -3°; C3-C4-C6-O7 26°; C4-C6-C8-S9 63°; C6-C8-S9-C10 -109°, 0.50
3: C1-O2-C3-C4 76°; O2-C3-C4-O5 1°; C3-C4-C6-O7 30°; C4-C6-C8-S9 90°; C6-C8-S9-C10 75°, 0.63
4: C1-O2-C3-C4 -84°; O2-C3-C4-O5 121°; C3-C4-C6-O7 -34°; C4-C6-C8-S9 -85°; C6-C8-S9-C10 -57°, 0.75

### COCC(=O)C(=O)CSC

1: C1-O2-C3-C4 75°; O2-C3-C4-O5 0°; C3-C4-C6-O7 -17°; C4-C6-C8-S9 -80°; C6-C8-S9-C10 -72°, 0.00
2: C1-O2-C3-C4 76°; O2-C3-C4-O5 -3°; C3-C4-C6-O7 21°; C4-C6-C8-S9 80°; C6-C8-S9-C10 73°, 0.16
3: C1-O2-C3-C4 78°; O2-C3-C4-O5 -121°; C3-C4-C6-O7 34°; C4-C6-C8-S9 74°; C6-C8-S9-C10 62°, 0.22
4: C1-O2-C3-C4 179°; O2-C3-C4-O5 1°; C3-C4-C6-O7 -16°; C4-C6-C8-S9 -81°; C6-C8-S9-C10 -73°, 1.04
5: C1-O2-C3-C4 -77°; O2-C3-C4-O5 3°; C3-C4-C6-O7 -20°; C4-C6-C8-S9 -72°; C6-C8-S9-C10 106°, 1.11

### COCCC(=O)C(=O)CBr

1: C1-O2-C3-C4 177°; O2-C3-C4-C5 -40°; C3-C4-C5-O6 139°; C4-C5-C7-O8 -36°; C5-C7-C9-Br10 180°, 0.00
2: C1-O2-C3-C4 171°; O2-C3-C4-C5 -60°; C3-C4-C5-O6 -83°; C4-C5-C7-O8 25°; C5-C7-C9-Br10 73°, 0.04
3: C1-O2-C3-C4 170°; O2-C3-C4-C5 -41°; C3-C4-C5-O6 145°; C4-C5-C7-O8 -41°; C5-C7-C9-Br10 -175°, 0.06
4: C1-O2-C3-C4 180°; O2-C3-C4-C5 180°; C3-C4-C5-O6 -1°; C4-C5-C7-O8 21°; C5-C7-C9-Br10 75°, 0.18
5: C1-O2-C3-C4 173°; O2-C3-C4-C5 -71°; C3-C4-C5-O6 -21°; C4-C5-C7-O8 5°; C5-C7-C9-Br10 -178°, 0.83